Isomers of C11H10N2O (computed, gas phase, 298.15 K, ±0.2 kcal/mol):

isomer: ΔH relative to the lowest isomer listed (kcal/mol)
C#C[C@H]1C(=O)N[C@@H]1c1ccc(N)cc1: 0.0
C#C[C@H]1C(=O)N[C@H]1c1ccc(N)cc1: 0.5